Conformers, computed (gas phase, atoms numbered as in the SMILES, hydrogens last, machine-learned potential, ±0.4 kJ/mol)

**OC[C@H]1CCC[C@@H]1[C@@H](Nc1cccnc1)Oc1cnsc1**

conformer	shape	energy above the lowest (kJ/mol)
1	H22-O1-C2-C3 179°; O1-C2-C3-C4 -177°; C6-C7-C8-N9 -177°; C7-C8-N9-C10 -158°; C8-N9-C10-C11 164°; hydrogen bond N9-H···O1 1.96 Å	0.00
2	H22-O1-C2-C3 165°; O1-C2-C3-C4 -71°; C6-C7-C8-N9 -55°; C7-C8-N9-C10 -172°; C8-N9-C10-C11 9°	0.08
3	H22-O1-C2-C3 -179°; O1-C2-C3-C4 -57°; C6-C7-C8-N9 60°; C7-C8-N9-C10 -99°; C8-N9-C10-C11 161°	6.79
4	H22-O1-C2-C3 165°; O1-C2-C3-C4 -75°; C6-C7-C8-N9 173°; C7-C8-N9-C10 -155°; C8-N9-C10-C11 -22°; hydrogen bond N9-H···O1 2.06 Å	7.86
5	H22-O1-C2-C3 -179°; O1-C2-C3-C4 68°; C6-C7-C8-N9 178°; C7-C8-N9-C10 -69°; C8-N9-C10-C11 -25°	8.26

**C=CCN(C)C(=O)CC(C)=O**

conformer	shape	energy above the lowest (kJ/mol)
1	C1-C2-C3-N4 7°; C2-C3-N4-C5 86°; C3-N4-C6-O7 180°; N4-C6-C8-C9 -86°; C6-C8-C9-C10 -74°	0.00
2	C1-C2-C3-N4 -116°; C2-C3-N4-C5 81°; C3-N4-C6-O7 2°; N4-C6-C8-C9 -87°; C6-C8-C9-C10 -73°	3.36
3	C1-C2-C3-N4 117°; C2-C3-N4-C5 -76°; C3-N4-C6-O7 6°; N4-C6-C8-C9 -76°; C6-C8-C9-C10 -70°	4.35
4	C1-C2-C3-N4 -131°; C2-C3-N4-C5 -90°; C3-N4-C6-O7 180°; N4-C6-C8-C9 86°; C6-C8-C9-C10 74°	4.79

**NS(=O)(=O)[C@H]1CC[C@H](CS[C@@]23CCCC[C@H]2CC3)[C@H]1C(F)F**

conformer	shape	energy above the lowest (kJ/mol)
1	H23-N1-S2-O3 -20°; N1-S2-C5-C6 175°; C7-C8-C9-S10 -67°; C8-C9-S10-C11 158°; C9-S10-C11-C12 69°; S10 on C11 axial; C18 on C11 equatorial; C17 on C16 equatorial	0.00
2	H23-N1-S2-O3 178°; N1-S2-C5-C6 172°; C7-C8-C9-S10 61°; C8-C9-S10-C11 117°; C9-S10-C11-C12 79°; S10 on C11 axial; C18 on C11 equatorial; C17 on C16 equatorial	3.26
3	H23-N1-S2-O3 -129°; N1-S2-C5-C6 61°; C7-C8-C9-S10 67°; C8-C9-S10-C11 174°; C9-S10-C11-C12 72°; S10 on C11 axial; C18 on C11 equatorial; C17 on C16 equatorial	5.11
4	H23-N1-S2-O3 -131°; N1-S2-C5-C6 60°; C7-C8-C9-S10 -174°; C8-C9-S10-C11 -102°; C9-S10-C11-C12 68°; S10 on C11 axial; C18 on C11 equatorial; C17 on C16 equatorial	16.30
5	H23-N1-S2-O3 -134°; N1-S2-C5-C6 71°; C7-C8-C9-S10 179°; C8-C9-S10-C11 160°; C9-S10-C11-C12 70°; S10 on C11 axial; C18 on C11 equatorial; C17 on C16 equatorial	16.35